Calculated conformers of CC(C)C[C@@H](C=O)CO (isolated molecules, atoms numbered as in the SMILES, hydrogens last, ±0.4 kJ/mol):

| conformer | shape | energy above the lowest (kJ/mol) |
| --- | --- | --- |
| 1 | C1-C2-C4-C5 -58°; C2-C4-C5-C6 179°; C4-C5-C6-O7 116°; C4-C5-C8-O9 -55°; C5-C8-O9-H23 -67°; hydrogen bond O9-H···O7 2.20 Å | 0.00 |
| 2 | C1-C2-C4-C5 -177°; C2-C4-C5-C6 -78°; C4-C5-C6-O7 139°; C4-C5-C8-O9 167°; C5-C8-O9-H23 66°; hydrogen bond O9-H···O7 2.17 Å | 4.04 |
| 3 | C1-C2-C4-C5 -178°; C2-C4-C5-C6 137°; C4-C5-C6-O7 122°; C4-C5-C8-O9 -60°; C5-C8-O9-H23 -68°; hydrogen bond O9-H···O7 2.16 Å | 6.13 |
| 4 | C1-C2-C4-C5 -174°; C2-C4-C5-C6 -74°; C4-C5-C6-O7 139°; C4-C5-C8-O9 -75°; C5-C8-O9-H23 -68°; hydrogen bond O9-H···O7 2.16 Å | 6.99 |
| 5 | C1-C2-C4-C5 -89°; C2-C4-C5-C6 -67°; C4-C5-C6-O7 133°; C4-C5-C8-O9 170°; C5-C8-O9-H23 69°; hydrogen bond O9-H···O7 2.20 Å | 9.59 |